Calculated molecules in contact (gas phase, best geometry found, against the relaxed molecules far apart, from a machine-learned potential, ±0.4 kJ/mol):

| pair | energy gained on contact (kJ/mol) |
| --- | --- |
| C=C(C)F with acetone (CC(C)=O) | 17 |
| C=CC[SiH3] with fluoroform (FC(F)F) | 11 |
| FC/C=C/S with chloromethane (CCl) | 15 |
| bromide ([Br-]) with methanethiol (CS) | 45 |
| methylammonium (C[NH3+]) with acetone (CC(C)=O) | 104 |
| OBCCl with chloromethane (CCl) | 6 |